## Reaction enthalpies from bond strengths (calculated, gas phase, 298.15 K, bond dissociation enthalpies in kJ/mol, machine-learned potential, ±2 kJ/mol)

CC(C)C(C)CCN(C)C + hydrogen sulfide, S -> CC(S)CCN(C)C + propane, CCC; broken C-C in CC(C)C(C)CCN(C)C 354.3, S-H in hydrogen sulfide, S 380.5; formed C-S in CC(S)CCN(C)C 312.3, C-H in propane, CCC 411.8; ΔH 734.8 - 724.1 = 10.7 kJ/mol